Computed enthalpies of isomers of C11H8F6 (gas phase, 298.15 K, ±0.3 kcal/mol)

isomer: ΔH relative to the lowest isomer listed (kcal/mol)
C/C(=C/c1ccc(C(F)(F)F)cc1)C(F)(F)F: 3.1
C/C(=C\c1ccc(C(F)(F)F)cc1)C(F)(F)F: 0.0